## Computed bond lengths and angles (gas phase, atoms numbered as in the SMILES, hydrogens last)

### CC(=O)N(/C=C(/n1ccnn1)[N+](=O)[O-])c1noc(F)n1

bond,length (Å)
C1-C2,1.498
C2=O3,1.203
C2-N4,1.429
N4-C5,1.387
C5=C6,1.342
C6-N7,1.397
N7:C8,1.357
C8:C9,1.365
C9:N10,1.366
N10:N11,1.291
C6-N12,1.454
N12=O13,1.226
N12-O14,1.219
N4-C15,1.392
C15:N16,1.304
N16:O17,1.411
O17:C18,1.319
C18-F19,1.287
C18:N20,1.283
N11:N7,1.363
N20:C15,1.374

angle,value (degrees)
C1-C2-O3,123.8
C1-C2-N4,117.8
O3-C2-N4,118.4
C2-N4-C5,115.3
C2-N4-C15,122.9
C5-N4-C15,120.9
N4-C5-C6,130.2
C5-C6-N7,119.4
C5-C6-N12,125.4
N7-C6-N12,115.1
C6-N7-C8,129.7
C6-N7-N11,119.8
C8-N7-N11,110.5
N7-C8-C9,104.2

### CC(=O)N(/C=C(\n1ccnn1)[N+](=O)[O-])c1noc(F)n1

bond,length (Å)
C1-C2,1.498
C2=O3,1.201
C2-N4,1.431
N4-C5,1.380
C5=C6,1.340
C6-N7,1.394
N7:C8,1.355
C8:C9,1.365
C9:N10,1.365
N10:N11,1.294
C6-N12,1.468
N12=O13,1.221
N12-O14,1.220
N4-C15,1.398
C15:N16,1.305
N16:O17,1.407
O17:C18,1.321
C18-F19,1.287
C18:N20,1.284
N11:N7,1.359
N20:C15,1.372

angle,value (degrees)
C1-C2-O3,124.2
C1-C2-N4,116.3
O3-C2-N4,119.5
C2-N4-C5,116.4
C2-N4-C15,120.7
C5-N4-C15,122.8
N4-C5-C6,129.8
C5-C6-N7,127.4
C5-C6-N12,117.1
N7-C6-N12,115.4
C6-N7-C8,130.1
C6-N7-N11,118.9
C8-N7-N11,110.6
N7-C8-C9,104.2